**Tautomeric equilibria, calculated (isolated molecules, 298.15 K, ±2 kJ/mol)**

| tautomer A | tautomer B | ΔH (A to B) (kJ/mol) | ΔG (A to B) (kJ/mol) |
| --- | --- | --- | --- |
| C#CCC1=C(O)NC1C(F)F | C#CCC1C(=O)NC1C(F)F | -116.0 | -117.1 |
| C#CCC1C(O)=NC1C(F)F | C#CCC1C(=O)NC1C(F)F | -66.9 | -67.6 |